## Tautomers, calculated (gas phase, 298.15 K, machine-learned potential, ±1.5 kJ/mol)

| tautomer A | tautomer B | ΔH (A to B) (kJ/mol) | ΔG (A to B) (kJ/mol) | B at equilibrium (%) |
| --- | --- | --- | --- | --- |
| CC(O)=NC1CCOC1 | CC(=O)NC1CCOC1 | -50 | -59 | >99 |
| C=C(O)NC1CCOC1 | CC(=O)NC1CCOC1 | -107 | -114 | >99 |
| CC(O)=CC(O)CC#N | CC(=O)CC(O)CC#N | -46 | -47 | >99 |
| C=C(O)CC(O)CC#N | CC(=O)CC(O)CC#N | -53 | -57 | >99 |
| C=CC1=CSC(=CC)N1 | C=Cc1csc(CC)n1 | -87 | -85 | >99 |
| N=C1CCC1 | NC1=CCC1 | 21 | 22 | <1 |
| CSC(N)C(O)=NCO | CSC(N)C(=O)NCO | -67 | -66 | >99 |
| CSC(N)=C(O)NCO | CSC(N)C(=O)NCO | -91 | -91 | >99 |
| CSC(=N)C(O)NCO | CSC(N)C(=O)NCO | -72 | -75 | >99 |
| CC(C=CO)C=[N+]=[N-] | CC(C=[N+]=[N-])CC=O | -39 | -38 | >99 |
| OC=CC(O)=C1CO1 | O=CCC(=O)C1CO1 | -92 | -92 | >99 |
| O=C(C=CO)C1CO1 | O=CCC(=O)C1CO1 | 22 | 17 | <1 |
| O=CCC(O)=C1CO1 | O=CCC(=O)C1CO1 | -81 | -82 | >99 |
| O=CC=C(O)C1CO1 | O=CCC(=O)C1CO1 | 18 | 13 | <1 |
| C=C(O)OC(C)=NC | CN=C(C)OC(C)=O | -90 | -93 | >99 |
| CC(C)(C)C1C=C1O | CC(C)(C)C1CC1=O | -91 | -90 | >99 |
| CC(C)(C)C1=C(O)C1 | CC(C)(C)C1CC1=O | -88 | -85 | >99 |
| N=C(O)C=C=CCF | NC(=O)C=C=CCF | -56 | -59 | >99 |
| CN(C)C(O)=CS(C)=O | CN(C)C(=O)CS(C)=O | -55 | -59 | >99 |